# Electron affinities of radicals (computed, gas phase, 298.15 K, from a machine-learned potential, ±2 kJ/mol)

{"radical": "[NH]S(=O)(=O)c1nnc[nH]1", "anion": "[NH-]S(=O)(=O)c1nnc[nH]1", "electron_affinity_kj_per_mol": 382}
{"radical": "NS(=O)(=O)C1=NN=C[N]1", "anion": "NS(=O)(=O)c1nnc[n-]1", "electron_affinity_kj_per_mol": 424}
{"radical": "[NH]S(=O)(=O)c1nncn1C=O", "anion": "[NH-]S(=O)(=O)c1nncn1C=O", "electron_affinity_kj_per_mol": 415}
{"radical": "[NH]S(=O)(=O)c1nnnc2ccncc12", "anion": "[NH-]S(=O)(=O)c1nnnc2ccncc12", "electron_affinity_kj_per_mol": 395}